Geometry and vibrations (computed, gas phase, Å, at the energy minimum)

CC(=O)O/C=C/C=C\C(C)(C)C, C10H16O2:

28
CC(=O)O/C=C/C=C\C(C)(C)C
O -2.247 3.625 -2.325
H 0.895 -1.769 2.839
H 0.980 -2.950 -0.705
C -0.224 0.697 -0.504
O -2.217 1.861 -0.913
H -4.745 1.983 -1.480
C -0.868 1.685 -1.130
H 3.030 -0.423 -0.466
H 2.693 -3.146 1.828
H -4.750 3.740 -1.781
H 0.394 -3.321 0.921
C 1.988 -0.451 -0.166
H -4.393 3.089 -0.161
C 1.630 -1.549 0.817
C -4.278 2.934 -1.232
H -0.340 -2.015 -0.012
H 1.844 -0.301 2.579
C 1.197 0.487 -0.714
H -0.786 0.057 0.160
H 1.664 1.184 -1.401
H 0.188 -0.394 1.990
H -0.415 2.386 -1.815
H 3.312 -2.782 0.214
C 2.903 -2.341 1.123
C 1.103 -0.965 2.132
H 3.665 -1.695 1.561
C -2.823 2.885 -1.578
C 0.600 -2.512 0.218

Vibrational wavenumbers, cm⁻¹: 27, 47, 65, 74, 92, 153, 166, 208, 218, 232, 272, 292, 294, 324, 374, 387, 404, 425, 503, 551, 598, 636, 692, 751, 766, 860, 907, 934, 948, 951, 952, 963, 1002, 1011, 1055, 1056, 1071, 1125, 1148, 1242, 1248, 1260, 1263, 1290, 1308, 1335, 1401, 1402, 1410, 1426, 1453, 1480, 1486, 1487, 1491, 1492, 1509, 1511, 1524, 1653, 1711, 1819, 3026, 3030, 3034, 3068, 3102, 3103, 3105, 3109, 3125, 3127, 3133, 3142, 3155, 3185, 3212, 3225
Zero-point energy: 151.0 kcal/mol
Entropy at 298.15 K (vibrations below 60 cm^-1 counted as 60): 498.3 J/(mol K)
Rotational constants (GHz): 2.597, 0.305, 0.291

CC(=O)O/C=C\C=C\C(C)(C)C, C10H16O2:

28
CC(=O)O/C=C\C=C\C(C)(C)C
H -1.873 3.056 1.691
H 3.910 -2.525 -0.644
H -3.603 1.520 0.608
C -1.663 0.914 1.380
C -1.472 2.186 2.212
C -1.078 -0.275 2.132
H -1.579 -0.385 3.094
C 3.057 -1.745 -2.427
C -0.031 0.393 -0.508
H -0.012 -0.140 2.320
O 3.465 -1.429 -3.510
H -3.679 0.600 2.114
H 2.721 -3.574 -1.401
H -1.403 1.965 -0.529
C -1.014 1.123 0.040
H 0.116 1.527 -2.366
C -3.162 0.688 1.157
H -1.214 -1.202 1.573
C 1.497 -0.000 -2.413
H 1.906 0.220 -3.386
H -0.414 2.365 2.409
H -1.990 2.095 3.168
C 0.520 0.687 -1.817
H -3.334 -0.225 0.586
O 2.060 -1.088 -1.773
H 0.385 -0.453 0.023
C 3.545 -2.893 -1.601
H 4.338 -3.407 -2.132

Vibrational wavenumbers, cm⁻¹: 28, 32, 58, 72, 96, 159, 171, 173, 222, 235, 283, 305, 322, 341, 345, 405, 415, 438, 529, 541, 600, 631, 674, 778, 784, 870, 934, 943, 946, 953, 962, 968, 995, 1008, 1046, 1050, 1071, 1075, 1155, 1224, 1243, 1256, 1264, 1307, 1316, 1338, 1397, 1400, 1406, 1420, 1428, 1480, 1486, 1487, 1491, 1494, 1509, 1510, 1525, 1669, 1718, 1817, 3024, 3026, 3031, 3067, 3100, 3103, 3107, 3107, 3110, 3111, 3113, 3141, 3183, 3185, 3192, 3247
Zero-point energy: 151.0 kcal/mol
Entropy at 298.15 K (vibrations below 60 cm^-1 counted as 60): 498.1 J/(mol K)
Rotational constants (GHz): 2.211, 0.315, 0.294

CC(=O)O/C=C/C=C/C=O, C7H8O3:

18
CC(=O)O/C=C/C=C/C=O
H 2.191 2.797 -2.380
H -1.445 -3.132 2.853
C -0.764 -1.035 1.447
C -1.768 -2.193 3.340
C 1.602 2.173 -3.049
O 0.627 1.078 -1.216
H -0.492 -2.012 1.059
O 1.607 -0.222 -2.785
O -2.359 -2.216 4.398
C 1.309 0.866 -2.386
H -0.636 1.102 1.016
C -0.382 0.113 0.661
C 0.279 -0.030 -0.492
H 0.574 -0.978 -0.919
C -1.427 -0.971 2.616
H 0.669 2.695 -3.250
H 2.141 1.996 -3.972
H -1.726 -0.029 3.057

Vibrational wavenumbers, cm⁻¹: 44, 62, 67, 87, 111, 186, 203, 250, 274, 335, 408, 465, 517, 594, 609, 662, 826, 884, 918, 952, 1003, 1011, 1026, 1072, 1126, 1161, 1189, 1237, 1250, 1311, 1320, 1339, 1412, 1421, 1480, 1486, 1655, 1703, 1744, 1829, 2920, 3068, 3141, 3144, 3185, 3187, 3189, 3219
Zero-point energy: 86.2 kcal/mol
Entropy at 298.15 K (vibrations below 60 cm^-1 counted as 60): 438.3 J/(mol K)
Rotational constants (GHz): 7.723, 0.357, 0.342